## Bond lengths and angles (calculated, isolated molecules, atoms numbered as in the SMILES, hydrogens last)

### O=C(N[C@H]1C[C@@H]([N+](=O)[O-])CN1)c1cccnc1

bond: length (Å)
O1=C2: 1.224
C2-N3: 1.355
N3-C4: 1.458
C4-C5: 1.524
C5-C6: 1.534
C6-N7: 1.501
N7=O8: 1.228
N7-O9: 1.217
C6-C10: 1.545
C10-N11: 1.457
C2-C12: 1.494
C12:C13: 1.392
C13:C14: 1.387
C14:C15: 1.389
C15:N16: 1.336
N16:C17: 1.332
N11-C4: 1.449
C17:C12: 1.395
N3-H18: 1.006
C4-H19: 1.086
C5-H20: 1.086
C5-H21: 1.087
C6-H22: 1.083
C10-H23: 1.096
C10-H24: 1.086
N11-H25: 1.012
C13-H26: 1.083
C14-H27: 1.080
C15-H28: 1.082
C17-H29: 1.081

angle: value (degrees)
O1-C2-N3: 121.8
O1-C2-C12: 121.8
N3-C2-C12: 116.5
C2-N3-C4: 119.9
N3-C4-C5: 109.3
N3-C4-N11: 114.4
C5-C4-N11: 101.1
C4-C5-C6: 104.0
C5-C6-N7: 112.5
C5-C6-C10: 105.1
N7-C6-C10: 108.8
C6-N7-O8: 118.3
C6-N7-O9: 117.2
O8-N7-O9: 124.5

### O=C(N[C@H]1C[C@H]([N+](=O)[O-])NCN1)[C@H](O)[C@H]1CO1

bond: length (Å)
O1=C2: 1.224
C2-N3: 1.345
N3-C4: 1.447
C4-C5: 1.529
C5-C6: 1.518
C6-N7: 1.573
N7=O8: 1.220
N7-O9: 1.220
C6-N10: 1.412
N10-C11: 1.469
C11-N12: 1.442
C2-C13: 1.519
C13-O14: 1.408
C13-C15: 1.515
C15-C16: 1.458
C16-O17: 1.442
N12-C4: 1.457
O17-C15: 1.428
N3-H18: 1.006
C4-H19: 1.093
C5-H20: 1.086
C5-H21: 1.089
C6-H22: 1.089
N10-H23: 1.010
C11-H24: 1.087
C11-H25: 1.096
N12-H26: 1.015
C13-H27: 1.094
O14-H28: 0.965
C15-H29: 1.082
C16-H30: 1.082
C16-H31: 1.081

angle: value (degrees)
O1-C2-N3: 124.8
O1-C2-C13: 119.9
N3-C2-C13: 115.3
C2-N3-C4: 122.6
N3-C4-C5: 111.2
N3-C4-N12: 110.8
C5-C4-N12: 112.2
C4-C5-C6: 109.9
C5-C6-N7: 109.1
C5-C6-N10: 111.9
N7-C6-N10: 111.5
C6-N7-O8: 118.2
C6-N7-O9: 116.6
O8-N7-O9: 125.1

### O=C(NC1CC1)[C@]12CCCC[C@@H]1CC[C@H]1CCCCC[C@H]12

bond: length (Å)
O1=C2: 1.219
C2-N3: 1.367
N3-C4: 1.427
C4-C5: 1.498
C5-C6: 1.506
C2-C7: 1.544
C7-C8: 1.541
C8-C9: 1.525
C9-C10: 1.525
C10-C11: 1.525
C11-C12: 1.530
C12-C13: 1.527
C13-C14: 1.522
C14-C15: 1.530
C15-C16: 1.537
C16-C17: 1.530
C17-C18: 1.530
C18-C19: 1.527
C19-C20: 1.529
C20-C21: 1.539
C6-C4: 1.496
C12-C7: 1.543
C21-C15: 1.536
C21-C7: 1.556
N3-H22: 1.003
C4-H23: 1.082
C5-H24: 1.079
C5-H25: 1.080
C6-H26: 1.078
C6-H27: 1.079
C8-H28: 1.094
C8-H29: 1.091
C9-H30: 1.091
C9-H31: 1.094
C10-H32: 1.091
C10-H33: 1.095
C11-H34: 1.090
C11-H35: 1.093
C12-H36: 1.100
C13-H37: 1.089
C13-H38: 1.093
C14-H39: 1.095
C14-H40: 1.093
C15-H41: 1.096
C16-H42: 1.095
C16-H43: 1.092
C17-H44: 1.092
C17-H45: 1.094
C18-H46: 1.094
C18-H47: 1.092
C19-H48: 1.095
C19-H49: 1.092
C20-H50: 1.092
C20-H51: 1.089
C21-H52: 1.094

angle: value (degrees)
O1-C2-N3: 120.2
O1-C2-C7: 124.6
N3-C2-C7: 115.2
C2-N3-C4: 120.8
N3-C4-C5: 117.0
N3-C4-C6: 118.1
C5-C4-C6: 60.4
C4-C5-C6: 59.7
C5-C6-C4: 59.9
C2-C7-C8: 107.2
C2-C7-C12: 111.5
C2-C7-C21: 107.8
C8-C7-C12: 108.4
C8-C7-C21: 112.3

### O=C(NC1CC1)[C@H]1CCC[C@@]2(CO[C@H]3CCNC3)C[C@@H]12

bond: length (Å)
O1=C2: 1.219
C2-N3: 1.359
N3-C4: 1.427
C4-C5: 1.495
C5-C6: 1.505
C2-C7: 1.524
C7-C8: 1.532
C8-C9: 1.521
C9-C10: 1.526
C10-C11: 1.524
C11-C12: 1.509
C12-O13: 1.413
O13-C14: 1.425
C14-C15: 1.537
C15-C16: 1.552
C16-N17: 1.467
N17-C18: 1.461
C11-C19: 1.506
C19-C20: 1.509
C6-C4: 1.499
C20-C7: 1.511
C20-C11: 1.512
C18-C14: 1.524
N3-H21: 1.004
C4-H22: 1.081
C5-H23: 1.078
C5-H24: 1.078
C6-H25: 1.080
C6-H26: 1.078
C7-H27: 1.093
C8-H28: 1.095
C8-H29: 1.089
C9-H30: 1.090
C9-H31: 1.094
C10-H32: 1.091
C10-H33: 1.093
C12-H34: 1.097
C12-H35: 1.091
C14-H36: 1.092
C15-H37: 1.088
C15-H38: 1.090
C16-H39: 1.090
C16-H40: 1.087
N17-H41: 1.013
C18-H42: 1.092
C18-H43: 1.087
C19-H44: 1.083
C19-H45: 1.082
C20-H46: 1.085

angle: value (degrees)
O1-C2-N3: 122.6
O1-C2-C7: 120.9
N3-C2-C7: 116.5
C2-N3-C4: 121.9
N3-C4-C5: 118.2
N3-C4-C6: 116.9
C5-C4-C6: 60.4
C4-C5-C6: 60.0
C5-C6-C4: 59.7
C2-C7-C8: 109.3
C2-C7-C20: 115.6
C8-C7-C20: 112.6
C7-C8-C9: 109.9
C8-C9-C10: 111.3

### O=C(NC1CC1)[C@H]1CCC[C@H]2CC[C@@H]3CCCN[C@@]321

bond: length (Å)
O1=C2: 1.220
C2-N3: 1.361
N3-C4: 1.427
C4-C5: 1.497
C5-C6: 1.505
C2-C7: 1.518
C7-C8: 1.530
C8-C9: 1.519
C9-C10: 1.519
C10-C11: 1.528
C11-C12: 1.531
C12-C13: 1.538
C13-C14: 1.552
C14-C15: 1.530
C15-C16: 1.521
C16-C17: 1.520
C17-N18: 1.463
N18-C19: 1.478
C6-C4: 1.498
C19-C7: 1.550
C19-C11: 1.546
C19-C14: 1.556
N3-H20: 1.004
C4-H21: 1.081
C5-H22: 1.078
C5-H23: 1.078
C6-H24: 1.079
C6-H25: 1.080
C7-H26: 1.095
C8-H27: 1.092
C8-H28: 1.091
C9-H29: 1.091
C9-H30: 1.094
C10-H31: 1.094
C10-H32: 1.092
C11-H33: 1.095
C12-H34: 1.090
C12-H35: 1.091
C13-H36: 1.090
C13-H37: 1.090
C14-H38: 1.091
C15-H39: 1.090
C15-H40: 1.092
C16-H41: 1.092
C16-H42: 1.095
C17-H43: 1.091
C17-H44: 1.091
N18-H45: 1.011

angle: value (degrees)
O1-C2-N3: 121.9
O1-C2-C7: 122.7
N3-C2-C7: 115.4
C2-N3-C4: 122.1
N3-C4-C5: 118.9
N3-C4-C6: 117.3
C5-C4-C6: 60.3
C4-C5-C6: 59.9
C5-C6-C4: 59.8
C2-C7-C8: 107.6
C2-C7-C19: 114.9
C8-C7-C19: 113.8
C7-C8-C9: 110.7
C8-C9-C10: 109.7

### O=C(NC1CC1)[C@H]1CCC[C@@H]2CC[C@H]3CCCN[C@]321

bond: length (Å)
O1=C2: 1.221
C2-N3: 1.363
N3-C4: 1.428
C4-C5: 1.499
C5-C6: 1.505
C2-C7: 1.519
C7-C8: 1.540
C8-C9: 1.522
C9-C10: 1.521
C10-C11: 1.528
C11-C12: 1.535
C12-C13: 1.545
C13-C14: 1.542
C14-C15: 1.528
C15-C16: 1.525
C16-C17: 1.519
C17-N18: 1.455
N18-C19: 1.465
C6-C4: 1.495
C19-C7: 1.549
C19-C11: 1.539
C19-C14: 1.542
N3-H20: 1.004
C4-H21: 1.082
C5-H22: 1.080
C5-H23: 1.078
C6-H24: 1.078
C6-H25: 1.079
C7-H26: 1.095
C8-H27: 1.093
C8-H28: 1.092
C9-H29: 1.091
C9-H30: 1.092
C10-H31: 1.092
C10-H32: 1.096
C11-H33: 1.091
C12-H34: 1.087
C12-H35: 1.091
C13-H36: 1.089
C13-H37: 1.090
C14-H38: 1.092
C15-H39: 1.095
C15-H40: 1.092
C16-H41: 1.091
C16-H42: 1.091
C17-H43: 1.090
C17-H44: 1.103
N18-H45: 1.012

angle: value (degrees)
O1-C2-N3: 121.6
O1-C2-C7: 123.6
N3-C2-C7: 114.8
C2-N3-C4: 121.6
N3-C4-C5: 117.3
N3-C4-C6: 118.0
C5-C4-C6: 60.3
C4-C5-C6: 59.7
C5-C6-C4: 60.0
C2-C7-C8: 108.5
C2-C7-C19: 111.6
C8-C7-C19: 113.1
C7-C8-C9: 112.0
C8-C9-C10: 109.7